**Calculated bond lengths and angles (gas phase, atoms numbered as in the SMILES, hydrogens last)**

COC(=O)[C@H]1C[C@H]2SC[C@]23CCN[C@@H]3[C@@H]1C(C)=O

bond	length (Å)
C1-O2	1.432
O2-C3	1.339
C3=O4	1.208
C3-C5	1.514
C5-C6	1.536
C6-C7	1.511
C7-S8	1.842
S8-C9	1.834
C9-C10	1.537
C10-C11	1.541
C11-C12	1.540
C12-N13	1.461
N13-C14	1.453
C14-C15	1.524
C15-C16	1.521
C16-C17	1.502
C16=O18	1.213
C15-C5	1.533
C10-C7	1.549
C14-C10	1.534

angle	value (degrees)
C1-O2-C3	114.3
O2-C3-O4	122.9
O2-C3-C5	113.3
O4-C3-C5	123.7
C3-C5-C6	115.3
C3-C5-C15	107.3
C6-C5-C15	114.5
C5-C6-C7	113.9
C6-C7-S8	117.3
C6-C7-C10	117.1
S8-C7-C10	91.7
C7-S8-C9	77.2
S8-C9-C10	92.3
C9-C10-C11	118.5

COC(=O)[C@H]1C[C@H]2SC[C@@]23CCN[C@H]3[C@H]1C(C)=O

bond	length (Å)
C1-O2	1.430
O2-C3	1.342
C3=O4	1.203
C3-C5	1.523
C5-C6	1.564
C6-C7	1.507
C7-S8	1.844
S8-C9	1.854
C9-C10	1.540
C10-C11	1.544
C11-C12	1.520
C12-N13	1.457
N13-C14	1.463
C14-C15	1.535
C15-C16	1.523
C16-C17	1.509
C16=O18	1.212
C15-C5	1.557
C10-C7	1.521
C14-C10	1.547

angle	value (degrees)
C1-O2-C3	114.5
O2-C3-O4	123.2
O2-C3-C5	110.4
O4-C3-C5	126.2
C3-C5-C6	111.6
C3-C5-C15	111.7
C6-C5-C15	112.9
C5-C6-C7	106.9
C6-C7-S8	130.6
C6-C7-C10	114.5
S8-C7-C10	90.3
C7-S8-C9	73.4
S8-C9-C10	89.3
C9-C10-C11	108.8

COC(=O)[C@H]1C[C@H]2SC[C@@]23CCN[C@@H]3[C@H]1C(C)=O

bond	length (Å)
C1-O2	1.435
O2-C3	1.344
C3=O4	1.203
C3-C5	1.515
C5-C6	1.575
C6-C7	1.505
C7-S8	1.852
S8-C9	1.873
C9-C10	1.551
C10-C11	1.534
C11-C12	1.563
C12-N13	1.504
N13-C14	1.453
C14-C15	1.513
C15-C16	1.521
C16-C17	1.502
C16=O18	1.213
C15-C5	1.600
C10-C7	1.507
C14-C10	1.518

angle	value (degrees)
C1-O2-C3	114.3
O2-C3-O4	123.5
O2-C3-C5	110.7
O4-C3-C5	125.7
C3-C5-C6	109.6
C3-C5-C15	108.9
C6-C5-C15	115.2
C5-C6-C7	103.8
C6-C7-S8	141.5
C6-C7-C10	114.1
S8-C7-C10	90.0
C7-S8-C9	71.5
S8-C9-C10	87.9
C9-C10-C11	105.7

CC(=O)C/C=C\C=N/c1ccc(C#N)cc1

bond	length (Å)
C1-C2	1.505
C2=O3	1.209
C2-C4	1.523
C4-C5	1.494
C5=C6	1.342
C6-C7	1.459
C7=N8	1.280
N8-C9	1.406
C9:C10	1.396
C10:C11	1.385
C11:C12	1.397
C12-C13	1.433
C13#N14	1.158
C12:C15	1.396
C15:C16	1.386
C16:C9	1.397

angle	value (degrees)
C1-C2-O3	122.4
C1-C2-C4	115.7
O3-C2-C4	121.9
C2-C4-C5	112.7
C4-C5-C6	126.9
C5-C6-C7	124.5
C6-C7-N8	127.0
C7-N8-C9	120.2
N8-C9-C10	119.2
N8-C9-C16	120.9
C10-C9-C16	119.7
C9-C10-C11	120.1
C10-C11-C12	120.1
C11-C12-C13	120.0